Effects of one substituent (calculated, isolated molecules, 298.15 K, machine-learned potential, ±0.03 eV)

Bond dissociation enthalpy:

| substituent | molecule | product | bond dissociation enthalpy (eV) |
| --- | --- | --- | --- |
| carbamoyl | CC(=O)c1ccc2ccc(C(N)=O)nc2c1 | CC(=O)c1[c]cc2ccc(C(N)=O)nc2c1 + [H] | 4.911 |
| methylthio | CSc1ccc2ccc(C(C)=O)cc2n1 | CSc1ccc2c[c]c(C(C)=O)cc2n1 + [H] | 4.914 |
| aminomethyl | CC(=O)c1ccc2ccc(CN)nc2c1 | CC(=O)c1[c]cc2ccc(CN)nc2c1 + [H] | 4.916 |
| acetyl | CC(=O)c1ccc2ccc(C(C)=O)nc2c1 | CC(=O)c1[c]cc2ccc(C(C)=O)nc2c1 + [H] | 4.918 |
| tert-butyl | CC(=O)c1ccc2ccc(C(C)(C)C)nc2c1 | CC(=O)c1[c]cc2ccc(C(C)(C)C)nc2c1 + [H] | 4.918 |
| cyclopropyl | CC(=O)c1ccc2ccc(C3CC3)nc2c1 | CC(=O)c1[c]cc2ccc(C3CC3)nc2c1 + [H] | 4.919 |
| carboxy | CC(=O)c1ccc2ccc(C(=O)O)nc2c1 | CC(=O)c1[c]cc2ccc(C(=O)O)nc2c1 + [H] | 4.921 |
| methyl | CC(=O)c1ccc2ccc(C)nc2c1 | CC(=O)c1[c]cc2ccc(C)nc2c1 + [H] | 4.921 |
| ethyl | CCc1ccc2ccc(C(C)=O)cc2n1 | CCc1ccc2c[c]c(C(C)=O)cc2n1 + [H] | 4.922 |
| mercapto | CC(=O)c1ccc2ccc(S)nc2c1 | CC(=O)c1[c]cc2ccc(S)nc2c1 + [H] | 4.923 |
| methylsulfonyl | CC(=O)c1ccc2ccc(S(C)(=O)=O)nc2c1 | CC(=O)c1[c]cc2ccc(S(C)(=O)=O)nc2c1 + [H] | 4.923 |
| formyl | CC(=O)c1ccc2ccc(C=O)nc2c1 | CC(=O)c1[c]cc2ccc(C=O)nc2c1 + [H] | 4.924 |
| acetoxy | CC(=O)Oc1ccc2ccc(C(C)=O)cc2n1 | CC(=O)Oc1ccc2c[c]c(C(C)=O)cc2n1 + [H] | 4.925 |
| H | CC(=O)c1ccc2cccnc2c1 | CC(=O)c1[c]cc2cccnc2c1 + [H] | 4.925 |
| methoxycarbonyl | COC(=O)c1ccc2ccc(C(C)=O)cc2n1 | COC(=O)c1ccc2c[c]c(C(C)=O)cc2n1 + [H] | 4.925 |
| ethynyl | C#Cc1ccc2ccc(C(C)=O)cc2n1 | C#Cc1ccc2c[c]c(C(C)=O)cc2n1 + [H] | 4.930 |
| chloro | CC(=O)c1ccc2ccc(Cl)nc2c1 | CC(=O)c1[c]cc2ccc(Cl)nc2c1 + [H] | 4.931 |
| bromo | CC(=O)c1ccc2ccc(Br)nc2c1 | CC(=O)c1[c]cc2ccc(Br)nc2c1 + [H] | 4.932 |
| trifluoromethyl | CC(=O)c1ccc2ccc(C(F)(F)F)nc2c1 | CC(=O)c1[c]cc2ccc(C(F)(F)F)nc2c1 + [H] | 4.934 |
| cyano | CC(=O)c1ccc2ccc(C#N)nc2c1 | CC(=O)c1[c]cc2ccc(C#N)nc2c1 + [H] | 4.939 |

| substituent | molecule | product | bond dissociation enthalpy (eV) |
| --- | --- | --- | --- |
| acetyl | CC(=O)c1cccnc1N | CC(=O)c1cc[c]nc1N + [H] | 4.627 |
| methoxycarbonyl | COC(=O)c1cccnc1N | COC(=O)c1cc[c]nc1N + [H] | 4.632 |
| carbamoyl | NC(=O)c1cccnc1N | NC(=O)c1cc[c]nc1N + [H] | 4.632 |
| nitro | Nc1ncccc1[N+](=O)[O-] | Nc1n[c]ccc1[N+](=O)[O-] + [H] | 4.660 |
| methylsulfonyl | CS(=O)(=O)c1cccnc1N | CS(=O)(=O)c1cc[c]nc1N + [H] | 4.664 |
| methylthio | CSc1cccnc1N | CSc1cc[c]nc1N + [H] | 4.664 |
| phenyl | Nc1ncccc1-c1ccccc1 | Nc1n[c]ccc1-c1ccccc1 + [H] | 4.664 |
| tert-butyl | CC(C)(C)c1cccnc1N | CC(C)(C)c1cc[c]nc1N + [H] | 4.666 |
| benzyl | Nc1ncccc1Cc1ccccc1 | Nc1n[c]ccc1Cc1ccccc1 + [H] | 4.668 |
| cyclopropyl | Nc1ncccc1C1CC1 | Nc1n[c]ccc1C1CC1 + [H] | 4.670 |
| mercapto | Nc1ncccc1S | Nc1n[c]ccc1S + [H] | 4.670 |
| isopropyl | CC(C)c1cccnc1N | CC(C)c1cc[c]nc1N + [H] | 4.670 |
| cyano | N#Cc1cccnc1N | N#Cc1cc[c]nc1N + [H] | 4.671 |
| ethyl | CCc1cccnc1N | CCc1cc[c]nc1N + [H] | 4.671 |
| acetamido | CC(=O)Nc1cccnc1N | CC(=O)Nc1cc[c]nc1N + [H] | 4.671 |
| bromo | Nc1ncccc1Br | Nc1n[c]ccc1Br + [H] | 4.684 |
| dimethylamino | CN(C)c1cccnc1N | CN(C)c1cc[c]nc1N + [H] | 4.689 |
| acetoxy | CC(=O)Oc1cccnc1N | CC(=O)Oc1cc[c]nc1N + [H] | 4.691 |
| fluoro | Nc1ncccc1F | Nc1n[c]ccc1F + [H] | 4.714 |
| amino | Nc1cccnc1N | Nc1cc[c]nc1N + [H] | 4.715 |

Deprotonation enthalpy:

| substituent | molecule | product | deprotonation enthalpy (eV) |
| --- | --- | --- | --- |
| nitro | CN(C)C(NC(=O)c1ccccc1)[N+](=O)[O-] | CN(C)[C-](NC(=O)c1ccccc1)[N+](=O)[O-] | 15.060 |
| formyl | CN(C)C(C=O)NC(=O)c1ccccc1 | CN(C)[C-](C=O)NC(=O)c1ccccc1 | 15.202 |
| acetyl | CC(=O)C(NC(=O)c1ccccc1)N(C)C | CC(=O)[C-](NC(=O)c1ccccc1)N(C)C | 15.349 |
| carboxy | CN(C)C(NC(=O)c1ccccc1)C(=O)O | CN(C)[C-](NC(=O)c1ccccc1)C(=O)O | 15.481 |
| cyano | CN(C)C(C#N)NC(=O)c1ccccc1 | CN(C)[C-](C#N)NC(=O)c1ccccc1 | 15.661 |
| methoxycarbonyl | COC(=O)C(NC(=O)c1ccccc1)N(C)C | COC(=O)[C-](NC(=O)c1ccccc1)N(C)C | 15.725 |
| carbamoyl | CN(C)C(NC(=O)c1ccccc1)C(N)=O | CN(C)[C-](NC(=O)c1ccccc1)C(N)=O | 15.761 |
| methylsulfonyl | CN(C)C(NC(=O)c1ccccc1)S(C)(=O)=O | CN(C)[C-](NC(=O)c1ccccc1)S(C)(=O)=O | 15.804 |